Conformers (computed, isolated molecules, atoms numbered as in the SMILES, hydrogens last, machine-learned potential, ±0.4 kJ/mol)

COC/C(=N\Cc1ccncc1)OC

conformer,shape,relative energy (kJ/mol)
1,C1-O2-C3-C4 65°; O2-C3-C4-N5 52°; C4-N5-C6-C7 -105°; N5-C6-C7-C8 -49°; C3-C4-O13-C14 -179°,0.00
2,C1-O2-C3-C4 -66°; O2-C3-C4-N5 -52°; C4-N5-C6-C7 -148°; N5-C6-C7-C8 -19°; C3-C4-O13-C14 177°,3.30
3,C1-O2-C3-C4 -66°; O2-C3-C4-N5 -53°; C4-N5-C6-C7 -149°; N5-C6-C7-C8 2°; C3-C4-O13-C14 178°,3.41
4,C1-O2-C3-C4 -65°; O2-C3-C4-N5 -57°; C4-N5-C6-C7 -76°; N5-C6-C7-C8 -49°; C3-C4-O13-C14 178°,6.32
5,C1-O2-C3-C4 176°; O2-C3-C4-N5 -46°; C4-N5-C6-C7 -59°; N5-C6-C7-C8 -44°; C3-C4-O13-C14 177°,6.75

COCC/C(=N\CC#N)OC

conformer,shape,relative energy (kJ/mol)
1,C1-O2-C3-C4 -177°; O2-C3-C4-C5 66°; C3-C4-C5-N6 -99°; C5-N6-C7-C8 -76°; C4-C5-O10-C11 -178°,0.00
2,C1-O2-C3-C4 176°; O2-C3-C4-C5 -65°; C3-C4-C5-N6 99°; C5-N6-C7-C8 -176°; C4-C5-O10-C11 177°,4.05
3,C1-O2-C3-C4 179°; O2-C3-C4-C5 180°; C3-C4-C5-N6 -94°; C5-N6-C7-C8 -81°; C4-C5-O10-C11 -179°,9.16
4,C1-O2-C3-C4 179°; O2-C3-C4-C5 179°; C3-C4-C5-N6 170°; C5-N6-C7-C8 -80°; C4-C5-O10-C11 180°,9.45
5,C1-O2-C3-C4 179°; O2-C3-C4-C5 -179°; C3-C4-C5-N6 -95°; C5-N6-C7-C8 168°; C4-C5-O10-C11 -178°,11.46

COCC/C(=N/CC(C)(C)C)OC

conformer,shape,relative energy (kJ/mol)
1,C1-O2-C3-C4 180°; O2-C3-C4-C5 180°; C3-C4-C5-N6 0°; C5-N6-C7-C8 180°; N6-C7-C8-C9 -180°,0.00
2,C1-O2-C3-C4 170°; O2-C3-C4-C5 -72°; C3-C4-C5-N6 -19°; C5-N6-C7-C8 -116°; N6-C7-C8-C9 180°,5.93
3,C1-O2-C3-C4 -177°; O2-C3-C4-C5 -177°; C3-C4-C5-N6 -92°; C5-N6-C7-C8 -172°; N6-C7-C8-C9 -60°,6.92
4,C1-O2-C3-C4 83°; O2-C3-C4-C5 178°; C3-C4-C5-N6 4°; C5-N6-C7-C8 -175°; N6-C7-C8-C9 -60°,7.02
5,C1-O2-C3-C4 -72°; O2-C3-C4-C5 -171°; C3-C4-C5-N6 -93°; C5-N6-C7-C8 -175°; N6-C7-C8-C9 61°,10.36

COCC/C(=N/CC(C)C)OC

conformer,shape,relative energy (kJ/mol)
1,C1-O2-C3-C4 180°; O2-C3-C4-C5 179°; C3-C4-C5-N6 0°; C5-N6-C7-C8 -178°; N6-C7-C8-C9 63°,0.00
2,C1-O2-C3-C4 -180°; O2-C3-C4-C5 180°; C3-C4-C5-N6 1°; C5-N6-C7-C8 180°; N6-C7-C8-C9 62°,0.66
3,C1-O2-C3-C4 174°; O2-C3-C4-C5 -65°; C3-C4-C5-N6 -78°; C5-N6-C7-C8 -171°; N6-C7-C8-C9 63°,1.67
4,C1-O2-C3-C4 175°; O2-C3-C4-C5 -66°; C3-C4-C5-N6 -80°; C5-N6-C7-C8 -179°; N6-C7-C8-C9 62°,2.69
5,C1-O2-C3-C4 -83°; O2-C3-C4-C5 -178°; C3-C4-C5-N6 -5°; C5-N6-C7-C8 173°; N6-C7-C8-C9 -64°,6.99